Relaxed molecules, computed positions (Å). Atoms in the order of the SMILES, hydrogens last

C1: at (-3.291, -0.921, -0.431)
C2: at (-2.206, -0.173, -0.233)
C3: at (-1.077, -0.056, -1.208)
C4: at (0.255, -0.559, -0.636)
C5: at (1.358, -0.459, -1.691)
O6: at (2.579, -1.022, -1.254)
C7: at (0.650, 0.186, 0.591)
C8: at (1.093, -0.196, 1.817)
C9: at (1.347, 1.007, 2.555)
C10: at (1.042, 2.027, 1.719)
O11: at (0.620, 1.550, 0.516)
H12: at (-3.420, -1.492, -1.341)
H13: at (-4.076, -0.979, 0.309)
H14: at (-2.106, 0.385, 0.692)
H15: at (-1.311, -0.625, -2.111)
H16: at (-0.951, 0.989, -1.503)
H17: at (0.155, -1.609, -0.353)
H18: at (1.486, 0.589, -1.980)
H19: at (1.066, -1.022, -2.576)
H20: at (2.813, -0.601, -0.422)
H21: at (1.209, -1.212, 2.152)
H22: at (1.701, 1.096, 3.567)
H23: at (1.067, 3.095, 1.818)

SMILES: C=CC[C@@H](CO)c1ccco1

---

C1: at (-2.897, 3.239, -3.649)
C2: at (-2.894, 3.493, -2.344)
O3: at (-2.443, 2.681, -1.338)
C4: at (-1.876, 1.481, -1.715)
C5: at (-1.268, 0.822, -0.532)
C6: at (-0.066, 0.239, -0.601)
C7: at (0.630, -0.459, 0.478)
C8: at (0.090, -0.613, 1.764)
C9: at (0.788, -1.276, 2.751)
C10: at (2.052, -1.813, 2.483)
O11: at (2.654, -2.445, 3.520)
C12: at (3.935, -2.997, 3.279)
C13: at (2.606, -1.674, 1.216)
C14: at (1.888, -0.999, 0.230)
N15: at (-2.976, 0.544, -2.260)
O16: at (-2.644, -0.186, -3.181)
O17: at (-4.059, 0.568, -1.712)
H18: at (-2.549, 2.318, -4.092)
H19: at (-3.286, 3.998, -4.307)
H20: at (-3.271, 4.413, -1.925)
H21: at (-1.186, 1.578, -2.552)
H22: at (-1.875, 0.832, 0.363)
H23: at (0.464, 0.276, -1.547)
H24: at (-0.886, -0.211, 1.996)
H25: at (0.376, -1.397, 3.742)
H26: at (3.895, -3.758, 2.498)
H27: at (4.244, -3.454, 4.213)
H28: at (4.650, -2.223, 2.998)
H29: at (3.579, -2.078, 0.980)
H30: at (2.323, -0.896, -0.756)

SMILES: C=CO[C@@H](/C=C/c1ccc(OC)cc1)[N+](=O)[O-]

---

C1: at (-2.363, 1.026, 0.651)
C2: at (-2.316, -0.275, 0.368)
C3: at (-2.053, -0.834, -0.994)
C4: at (-0.728, -1.607, -1.053)
C5: at (0.444, -0.721, -0.787)
O6: at (0.565, 0.254, -1.724)
C7: at (1.276, -0.874, 0.253)
C8: at (2.495, -0.013, 0.482)
C9: at (2.084, 1.399, 0.789)
O10: at (1.661, 2.174, -0.042)
O11: at (2.192, 1.728, 2.082)
H12: at (-2.221, 1.770, -0.122)
H13: at (-2.542, 1.378, 1.657)
H14: at (-2.447, -0.994, 1.171)
H15: at (-2.861, -1.513, -1.277)
H16: at (-2.027, -0.027, -1.724)
H17: at (-0.614, -2.041, -2.049)
H18: at (-0.730, -2.424, -0.332)
H19: at (1.060, 1.004, -1.357)
H20: at (1.065, -1.658, 0.964)
H21: at (3.107, 0.026, -0.420)
H22: at (3.094, -0.408, 1.298)
H23: at (1.856, 2.630, 2.166)

SMILES: C=CCC/C(O)=C/CC(=O)O

---

C1: at (0.581, 2.091, -1.472)
O2: at (-0.205, 2.046, -0.288)
C3: at (0.208, 1.084, 0.646)
O4: at (1.550, 1.238, 1.002)
C5: at (-0.713, 1.256, 1.849)
Br6: at (-0.410, 2.952, 2.749)
C7: at (0.022, -0.329, 0.121)
C8: at (0.936, -1.338, 0.408)
C9: at (0.722, -2.633, -0.049)
C10: at (-0.415, -2.912, -0.792)
Cl11: at (-0.681, -4.522, -1.368)
C12: at (-1.342, -1.919, -1.085)
C13: at (-1.117, -0.629, -0.624)
H14: at (1.612, 2.356, -1.246)
H15: at (0.563, 1.135, -1.996)
H16: at (0.133, 2.857, -2.097)
H17: at (1.613, 2.059, 1.505)
H18: at (-0.519, 0.482, 2.584)
H19: at (-1.752, 1.248, 1.539)
H20: at (1.822, -1.104, 0.980)
H21: at (1.432, -3.420, 0.163)
H22: at (-2.219, -2.157, -1.669)
H23: at (-1.821, 0.157, -0.861)

SMILES: CO[C@@](O)(CBr)c1ccc(Cl)cc1

---

C1: at (-0.539, 1.927, 2.444)
C2: at (-0.607, 0.978, 1.280)
O3: at (-0.528, 1.388, 0.124)
N4: at (-0.776, -0.325, 1.572)
C5: at (-0.865, -1.348, 0.537)
C6: at (0.484, -1.800, 0.064)
C7: at (0.933, -1.591, -1.168)
O8: at (0.108, -0.990, -2.104)
S9: at (0.752, 0.195, -2.967)
O10: at (-0.328, 0.680, -3.733)
O11: at (1.948, -0.264, -3.567)
O12: at (1.169, 1.186, -1.855)
H13: at (-0.677, 1.437, 3.404)
H14: at (0.428, 2.423, 2.426)
H15: at (-1.304, 2.687, 2.310)
H16: at (-0.829, -0.593, 2.537)
H17: at (-1.432, -0.937, -0.293)
H18: at (-1.424, -2.182, 0.956)
H19: at (1.135, -2.314, 0.756)
H20: at (1.909, -1.878, -1.533)
H21: at (0.444, 1.319, -1.191)

SMILES: CC(=O)NC/C=C\OS(=O)(=O)O

---

C1: at (1.555, -5.035, -0.079)
C2: at (1.009, -3.697, 0.124)
C3: at (0.560, -2.588, 0.291)
C4: at (0.030, -1.275, 0.491)
C5: at (-0.389, -0.862, 1.761)
C6: at (-0.913, 0.410, 1.939)
C7: at (-1.013, 1.291, 0.868)
C8: at (-0.581, 0.904, -0.405)
C9: at (-0.670, 1.794, -1.574)
C10: at (-0.424, 3.110, -1.613)
C11: at (0.073, 3.931, -0.478)
Cl12: at (-1.251, 4.921, 0.241)
C13: at (-0.080, -0.388, -0.582)
H14: at (1.886, -5.463, 0.864)
H15: at (2.405, -5.004, -0.758)
H16: at (0.804, -5.697, -0.507)
H17: at (-0.311, -1.548, 2.592)
H18: at (-1.255, 0.718, 2.917)
H19: at (-1.454, 2.268, 1.013)
H20: at (-0.949, 1.312, -2.504)
H21: at (-0.563, 3.632, -2.552)
H22: at (0.819, 4.649, -0.807)
H23: at (0.476, 3.325, 0.326)
H24: at (0.238, -0.710, -1.565)

SMILES: CC#Cc1cccc(/C=C\CCl)c1